Isomers (calculated, isolated molecules, 298.15 K):

C9H11BN2O5S (±0.03 eV)

isomer: relative enthalpy (eV)
C#C[C@@H]1C[C@H](Oc2nc(O)no2)[C@H](B(O)O)CS1: 3.122
C=C(B(O)O)C(=O)c1cnc(S(C)(=O)=O)nc1C: 1.346
C=C[C@@](S)(C(=O)O)C(=O)Nc1c[nH]c(B(O)O)c1: 0.000

C11H11FO2 (±0.03 eV)

C#C[C@@](O)(Cc1ccc(F)cc1)OC: 1.843
C=C(CO/C=C\O)c1ccc(F)cc1: 1.339
C#CCC(O)(O)Cc1ccc(F)cc1: 1.105
Cc1ccc(CC(=O)C(=O)CF)cc1: 0.153
COC(=O)C/C=C/c1ccc(F)cc1: 0.001
O=C(CF)CC(=O)Cc1ccccc1: 0.000

C6H9ClF2S (±0.009 eV)

FC(F)[C@@H]1CCCS[C@H]1Cl: 0.049
FC(F)[C@@H]1CCCS[C@@H]1Cl: 0.000